**Geometry (computed, gas phase, Å, at the energy minimum)**

41
C13H18N5O3PS
C -0.246 -0.381 0.694
N 3.922 -2.712 -0.309
C -1.178 2.176 -5.711
C 2.991 -2.027 -0.336
C -0.518 -0.956 -1.480
H 2.485 2.500 4.551
C 2.164 1.499 4.268
H 1.909 0.954 5.178
N -0.383 1.264 -5.187
C -0.606 2.033 4.282
H 2.092 -0.166 -0.595
C 1.789 -1.195 -0.390
C 0.979 -1.235 0.887
H -4.038 1.613 -4.309
O -1.144 -0.959 -0.190
N -2.487 2.356 -5.443
N -0.901 0.408 -4.291
H -0.342 0.082 -1.781
H 2.994 1.006 3.763
C 0.820 -1.703 -1.485
H -1.000 -1.876 -3.366
N 0.151 -0.935 3.995
C 0.401 -0.174 2.830
H 0.963 -0.941 4.596
H -0.606 1.368 5.143
H -0.724 2.846 -6.426
C -2.184 0.519 -3.982
H 0.657 -2.266 1.075
H -0.087 -1.887 3.750
H -1.907 -2.505 -1.972
P 0.747 1.647 3.109
C -2.991 1.519 -4.568
H -0.495 3.066 4.612
S -2.916 -0.573 -2.828
O 1.539 -0.657 2.040
H 1.276 -1.584 -2.468
C -1.494 -1.609 -2.436
O -0.750 -0.311 1.997
H 0.038 0.624 0.344
H 0.640 -2.769 -1.325
H -1.559 1.941 3.763
SMILES: CP(C)[C@@]1(N)O[C@@H]2O[C@H](CSc3cncnn3)C[C@H](C#N)[C@H]2O1